Calculated positions (Å) and forces (kcal/mol/Å, ±0.2), distorted molecules. Atoms in the order of the SMILES, hydrogens last

C[Si](C)(C)C(=O)CC(=O)Br

Energy above the relaxed shape: 6.6 kcal/mol

{"atoms": ["C", "Si", "C", "C", "C", "O", "C", "C", "O", "Br", "H", "H", "H", "H", "H", "H", "H", "H", "H", "H", "H"],
 "positions": [[1.264, -1.475, 1.13], [0.16, -0.802, -0.206], [-0.629, -2.132, -1.157], [1.188, 0.333, -1.388], [-1.211, 0.177, 0.624], [-2.066, -0.419, 1.171], [-1.362, 1.736, 0.527], [-0.188, 2.429, 1.126], [0.781, 1.905, 1.609], [-0.323, 4.377, 1.006], [0.67, -2.049, 1.794], [1.745, -0.635, 1.701], [2.04, -2.105, 0.726], [-1.217, -1.759, -1.98], [0.098, -2.817, -1.617], [-1.309, -2.713, -0.551], [1.951, -0.236, -1.945], [0.528, 0.844, -2.122], [1.729, 1.146, -0.846], [-1.435, 2.025, -0.505], [-2.27, 2.042, 1.049]],
 "forces": [[12.4, 35.1, 0.0], [51.0, 19.8, -15.3], [-2.5, -19.6, -15.6], [-7.7, 9.3, 8.3], [33.6, 61.6, -33.9], [-57.6, -42.7, 40.7], [3.7, -19.3, 14.7], [30.3, -12.5, 10.3], [-27.4, 17.0, -11.6], [1.0, -1.5, 1.5], [-11.7, -14.5, 19.3], [-10.4, -18.0, -11.5], [6.1, -4.7, -4.3], [-5.9, 7.5, -7.5], [-1.3, 4.3, 7.1], [-2.7, -5.5, 6.8], [-8.6, 2.4, 4.1], [8.5, -8.9, 6.5], [-9.2, -15.3, -5.3], [-1.7, 5.5, -13.2], [0.0, 0.0, -1.3]]}

C=Cc1cccc(C(C)=O)c1

Energy above the relaxed shape: 6.8 kcal/mol

{"atoms": ["C", "C", "C", "C", "C", "C", "C", "C", "C", "O", "C", "H", "H", "H", "H", "H", "H", "H", "H", "H", "H"],
 "positions": [[-1.243, -2.554, 2.72], [-0.352, -2.147, 1.813], [-0.425, -0.923, 1.004], [-1.445, 0.026, 1.152], [-1.47, 1.168, 0.366], [-0.479, 1.46, -0.635], [0.545, 0.456, -0.748], [1.64, 0.639, -1.749], [1.622, 1.871, -2.618], [2.524, -0.187, -1.856], [0.561, -0.689, 0.05], [-2.14, -1.995, 2.945], [-1.09, -3.475, 3.263], [0.524, -2.761, 1.632], [-2.22, -0.123, 1.89], [-2.261, 1.893, 0.495], [-0.506, 2.284, -1.189], [0.697, 1.922, -3.192], [1.68, 2.77, -2.006], [2.471, 1.833, -3.293], [1.366, -1.398, -0.092]],
 "forces": [[-0.2, -0.5, 0.3], [0.9, 0.2, -0.3], [0.4, -1.5, 0.4], [3.8, 3.7, -5.2], [15.1, 22.0, -27.6], [3.9, -134.4, 91.2], [-16.9, 33.8, -10.1], [1.7, -3.8, 1.4], [0.4, 0.2, -0.6], [1.0, 0.2, -1.1], [-4.8, 6.7, -0.8], [0.0, 0.1, 0.0], [-0.1, 0.3, -0.1], [-0.5, 0.1, 0.0], [0.0, 0.8, -0.7], [-2.4, -1.4, 2.8], [-2.6, 72.8, -49.0], [0.0, -0.1, -0.3], [0.2, 0.1, 0.1], [-0.3, 0.1, 0.3], [0.3, 0.7, -0.7]]}

CS/C=C(/SC)C1CC1

Energy above the relaxed shape: 140.3 kcal/mol

{"atoms": ["C", "S", "C", "C", "S", "C", "C", "C", "C", "H", "H", "H", "H", "H", "H", "H", "H", "H", "H", "H", "H"],
 "positions": [[1.178, 3.836, 0.093], [0.089, 2.206, 0.858], [-0.062, 1.406, -0.427], [-0.231, -0.053, -0.352], [-0.368, -1.006, -1.649], [1.106, -1.903, -1.929], [-0.394, -0.68, 1.013], [-0.723, -2.245, 1.232], [-1.75, -1.154, 1.435], [0.97, 4.466, 0.957], [0.327, 4.12, -0.754], [1.815, 3.418, -0.289], [0.151, 1.755, -1.466], [1.084, -2.419, -0.845], [0.954, -2.753, -2.588], [1.928, -1.358, -1.983], [0.176, -0.22, 1.826], [-0.826, -2.619, 0.189], [-0.213, -2.593, 2.011], [-2.692, -1.045, 0.571], [-2.172, -0.945, 2.404]],
 "forces": [[-419.7, 139.0, 126.4], [40.9, 151.5, 137.0], [-3.6, -198.1, -172.0], [26.9, 101.5, 86.5], [-69.6, -16.8, -118.7], [-67.3, -98.3, 110.4], [-7.2, -9.6, 11.4], [-46.7, 99.8, -112.3], [-69.2, -0.5, -54.8], [34.6, 3.1, -9.8], [54.9, -9.3, 48.1], [302.0, -163.3, -144.4], [-9.4, -0.4, 23.1], [25.7, 13.1, -49.9], [0.4, 12.2, -9.6], [83.6, 52.4, -19.3], [-1.1, -3.1, -7.1], [8.5, -16.9, 30.2], [39.9, -46.6, 62.8], [69.5, -11.6, 55.6], [6.9, 2.0, 6.3]]}